**Calculated geometry and vibrations of O=S(=O)(N[C@H]1CCCO1)[C@@H]1Cc2ncc3ccccc3c2C1, C16H18N2O3S (isolated molecules, Å, at the energy minimum)**

40
O=S(=O)(N[C@H]1CCCO1)[C@@H]1Cc2ncc3ccccc3c2C1 C16H18N2O3S
C -2.632 3.040 0.528
C -1.329 4.056 -1.725
O 2.537 -1.342 0.464
C -1.832 -0.890 1.812
H 2.185 -3.201 1.255
H -4.002 3.095 2.198
S -0.413 -2.823 0.485
H 4.785 -2.095 -1.816
H -0.836 4.460 -2.598
C -3.281 2.486 1.663
O -1.458 -3.091 -0.452
C -1.468 0.948 0.342
H -0.997 -0.595 -1.070
N -3.074 1.272 2.123
C 3.614 -0.933 -0.387
C -0.544 -1.131 1.001
H -2.475 5.853 -1.372
C -2.166 0.529 1.447
H -1.683 -1.031 2.879
C -1.042 2.780 -1.309
C -2.266 4.851 -1.028
H 3.358 0.031 -0.822
H -0.326 2.174 -1.848
H 4.518 -0.817 0.215
H -3.625 4.954 0.618
C -0.565 -0.135 -0.176
H 0.334 -0.949 1.619
H 0.440 0.210 -0.415
H 4.230 -3.539 0.076
N 0.980 -2.942 -0.371
H 3.104 -4.136 -1.151
C 3.401 -3.265 -0.575
C -2.905 4.353 0.079
C -1.689 2.244 -0.169
C 2.256 -2.730 0.278
C 3.778 -2.044 -1.410
O -0.244 -3.610 1.663
H -2.635 -1.557 1.493
H 0.886 -2.569 -1.305
H 3.083 -1.910 -2.240

Vibrational wavenumbers, cm⁻¹: 22, 30, 35, 51, 66, 102, 123, 148, 155, 191, 212, 220, 233, 250, 291, 321, 356, 423, 426, 454, 478, 483, 504, 511, 523, 539, 551, 579, 601, 615, 642, 669, 713, 732, 747, 763, 789, 826, 867, 872, 883, 895, 914, 925, 931, 942, 943, 956, 967, 975, 979, 1001, 1019, 1020, 1039, 1073, 1087, 1102, 1106, 1158, 1161, 1167, 1178, 1190, 1205, 1211, 1219, 1223, 1252, 1273, 1274, 1292, 1317, 1320, 1320, 1328, 1349, 1351, 1355, 1356, 1398, 1401, 1403, 1414, 1474, 1474, 1476, 1487, 1495, 1498, 1507, 1538, 1550, 1614, 1624, 1674, 3029, 3035, 3050, 3053, 3074, 3091, 3101, 3102, 3123, 3128, 3130, 3147, 3150, 3178, 3182, 3196, 3207, 3569
Zero-point energy: 855.0 kJ/mol
Entropy at 298.15 K (vibrations below 60 cm^-1 counted as 60): 582.4 J/(mol K)
Rotational constants (GHz): 0.473, 0.155, 0.127